Calculated positions (Å), relaxed molecules. Atoms in the order of the SMILES, hydrogens last

atom  x (Å)   y (Å)   z (Å)
C1    -3.974  -0.515  -1.622
C2    -2.921  -0.203  -0.853
C3    -1.550  -0.498  -1.209
C4    -0.492  -0.184  -0.433
C5    0.873   -0.481  -0.799
C6    1.972   -0.192  -0.067
C7    2.004   0.465   1.220
C8    3.162   0.702   1.853
O9    3.309   1.307   3.057
H10   -3.841  -1.016  -2.571
H11   -4.982  -0.278  -1.318
H12   -3.083  0.298   0.094
H13   -1.381  -1.001  -2.156
H14   -0.680  0.317   0.509
H15   1.015   -0.982  -1.749
H16   2.936   -0.478  -0.474
H17   1.075   0.775   1.686
H18   4.118   0.415   1.436
H19   2.443   1.550   3.395

Bonds of each atom but hydrogen, with their lengths:
C1: C2 1.341, H10 1.081, H11 1.079
C2: C1 1.341, C3 1.447, H12 1.084
C3: C2 1.447, C4 1.349, H13 1.086
C4: C3 1.349, C5 1.444, H14 1.083
C5: C4 1.444, C6 1.352, H15 1.083
C6: C5 1.352, C7 1.445, H16 1.085
C7: C6 1.445, C8 1.341, H17 1.085
C8: C7 1.341, O9 1.355, H18 1.082
O9: C8 1.355, H19 0.961

Double bonds: C1=C2, C3=C4, C5=C6, C7=C8

SMILES: C=C/C=C/C=C\C=C\O

atom  x (Å)   y (Å)   z (Å)
Cl1   -1.112  4.211   -1.786
C2    0.315   4.097   -0.713
C3    0.536   2.662   -0.286
Br4   2.253   2.650   0.662
C5    -0.559  2.115   0.606
C6    -0.375  0.661   0.975
O7    -0.332  -0.076  -0.236
C8    -0.172  -1.425  -0.140
C9    -0.154  -2.119  -1.351
C10   -0.002  -3.495  -1.356
C11   0.135   -4.197  -0.159
C12   0.119   -3.500  1.039
C13   -0.035  -2.114  1.061
H14   0.127   4.738   0.145
H15   1.161   4.474   -1.275
H16   0.691   2.023   -1.149
H17   -0.618  2.709   1.520
H18   -1.503  2.227   0.070
H19   0.553   0.516   1.534
H20   -1.212  0.322   1.591
H21   -0.262  -1.561  -2.270
H22   0.009   -4.024  -2.298
H23   0.252   -5.270  -0.166
H24   0.225   -4.030  1.976
H25   -0.044  -1.595  2.007

Bonds of each atom but hydrogen, with their lengths:
Cl1: C2 1.789
C2: Cl1 1.789, C3 1.513, H14 1.087, H15 1.083
C3: C2 1.513, Br4 1.961, C5 1.515, H16 1.085
Br4: C3 1.961
C5: C3 1.515, C6 1.511, H17 1.092, H18 1.091
C6: C5 1.511, O7 1.418, H19 1.093, H20 1.093
O7: C6 1.418, C8 1.362
C8: O7 1.362, C9 1.396, C13 1.391
C9: C8 1.396, C10 1.384, H21 1.081
C10: C9 1.384, C11 1.394, H22 1.080
C11: C10 1.394, C12 1.386, H23 1.079
C12: C11 1.386, C13 1.395, H24 1.082
C13: C8 1.391, C12 1.395, H25 1.079

Aromatic bonds: C8:C9, C8:C13, C9:C10, C10:C11, C11:C12, C12:C13

SMILES: ClC[C@@H](Br)CCOc1ccccc1

atom  x (Å)   y (Å)   z (Å)
C1    -0.500  -0.252  -2.177
C2    0.725   -0.950  -1.604
C3    1.125   -0.413  -0.238
C4    0.152   -0.793  0.844
O5    -0.705  -1.629  0.769
N6    0.449   -0.199  2.110
C7    -0.106  0.806   2.588
N8    -1.151  1.599   1.863
O9    -1.308  1.387   0.674
O10   -1.754  2.410   2.547
H11   -0.737  -0.640  -3.165
H12   -0.328  0.821   -2.268
H13   -1.368  -0.398  -1.537
H14   1.573   -0.823  -2.278
H15   0.539   -2.020  -1.521
H16   2.097   -0.804  0.074
H17   1.217   0.676   -0.250
H18   0.079   1.224   3.568

Bonds of each atom but hydrogen, with their lengths:
C1: C2 1.522, H11 1.088, H12 1.091, H13 1.088
C2: C1 1.522, C3 1.521, H14 1.091, H15 1.089
C3: C2 1.521, C4 1.504, H16 1.093, H17 1.093
C4: C3 1.504, O5 1.200, N6 1.430
O5: C4 1.200
N6: C4 1.430, C7 1.244
C7: N6 1.244, N8 1.499, H18 1.081
N8: C7 1.499, O9 1.218, O10 1.220
O9: N8 1.218
O10: N8 1.220

Double bonds: C4=O5, N6=C7, N8=O9

SMILES: CCCC(=O)/N=C\[N+](=O)[O-]

atom  x (Å)   y (Å)   z (Å)
C1    0.472   1.152   1.236
N2    -0.439  0.105   0.808
C3    -0.934  0.106   -0.569
Si4   0.337   -0.375  -1.891
N5    -0.189  -1.132  1.344
O6    0.523   -1.174  2.338
O7    -0.730  -2.091  0.809
H8    1.500   0.956   0.924
H9    0.124   2.075   0.781
H10   0.443   1.244   2.314
H11   -1.796  -0.553  -0.623
H12   -1.291  1.119   -0.756
H13   0.925   -1.692  -1.606
H14   1.410   0.640   -1.914
H15   -0.354  -0.380  -3.195

Bonds of each atom but hydrogen, with their lengths:
C1: N2 1.452, H8 1.092, H9 1.086, H10 1.082
N2: C1 1.452, C3 1.463, N5 1.371
C3: N2 1.463, Si4 1.896, H11 1.086, H12 1.090
Si4: C3 1.896, H13 1.470, H14 1.477, H15 1.476
N5: N2 1.371, O6 1.223, O7 1.224
O6: N5 1.223
O7: N5 1.224

Double bond: N5=O6

SMILES: CN(C[SiH3])[N+](=O)[O-]

atom  x (Å)   y (Å)   z (Å)
C1    -0.148  0.931   -1.159
N2    0.352   -0.121  -0.281
C3    1.792   0.004   -0.101
C4    -0.354  -0.100  0.990
C5    -1.704  -0.797  0.882
O6    -2.602  -0.624  1.655
O7    -1.778  -1.660  -0.141
H8    0.048   1.930   -0.748
H9    -1.222  0.819   -1.295
H10   0.333   0.852   -2.131
H11   2.068   0.954   0.373
H12   2.281   -0.053  -1.070
H13   2.155   -0.813  0.519
H14   -0.515  0.907   1.387
H15   0.221   -0.660  1.729
H16   -0.925  -1.569  -0.608

Bonds of each atom but hydrogen, with their lengths:
C1: N2 1.459, H8 1.098, H9 1.088, H10 1.087
N2: C1 1.459, C3 1.457, C4 1.454
C3: N2 1.457, H11 1.097, H12 1.087, H13 1.088
C4: N2 1.454, C5 1.523, H14 1.094, H15 1.091
C5: C4 1.523, O6 1.197, O7 1.340
O6: C5 1.197
O7: C5 1.340, H16 0.977

Double bond: C5=O6

SMILES: CN(C)CC(=O)O

atom  x (Å)   y (Å)   z (Å)
C1    -1.665  2.224   -0.575
S2    -0.786  1.617   0.875
C3    0.901   1.808   0.274
C4    1.185   0.998   -0.967
O5    1.664   1.437   -1.963
O6    0.731   -0.320  -0.982
C7    0.782   -1.085  0.147
O8    1.528   -0.876  1.060
C9    -0.176  -2.234  0.042
C10   -0.052  -3.192  1.202
O11   -1.007  -3.725  1.706
H12   -1.367  3.246   -0.803
H13   -1.491  1.585   -1.439
H14   -2.723  2.209   -0.329
H15   1.554   1.484   1.081
H16   1.112   2.844   0.027
H17   -1.194  -1.852  -0.024
H18   0.032   -2.770  -0.888
H19   0.971   -3.393  1.554

Bonds of each atom but hydrogen, with their lengths:
C1: S2 1.801, H12 1.089, H13 1.089, H14 1.086
S2: C1 1.801, C3 1.801
C3: S2 1.801, C4 1.509, H15 1.087, H16 1.086
C4: C3 1.509, O5 1.189, O6 1.394
O5: C4 1.189
O6: C4 1.394, C7 1.365
C7: O6 1.365, O8 1.197, C9 1.500
O8: C7 1.197
C9: C7 1.500, C10 1.510, H17 1.089, H18 1.093
C10: C9 1.510, O11 1.204, H19 1.100
O11: C10 1.204

Double bonds: C4=O5, C7=O8, C10=O11

SMILES: CSCC(=O)OC(=O)CC=O

atom  x (Å)   y (Å)   z (Å)
C1    2.451   -2.495  2.797
C2    1.730   -2.712  1.700
C3    0.233   -2.701  1.671
C4    -0.298  -1.614  0.802
C5    0.229   -0.461  0.326
C6    -0.838  0.121   -0.415
C7    -0.854  1.391   -1.152
C8    0.306   2.141   -1.313
C9    0.241   3.339   -2.015
N10   -0.879  3.826   -2.553
C11   -1.988  3.094   -2.393
C12   -2.032  1.888   -1.711
N13   -1.912  -0.634  -0.381
O14   -1.573  -1.738  0.388
H15   3.531   -2.518  2.775
H16   1.976   -2.297  3.750
H17   2.229   -2.905  0.757
H18   -0.151  -3.652  1.295
H19   -0.160  -2.577  2.682
H20   1.221   -0.083  0.494
H21   1.250   1.807   -0.906
H22   1.133   3.937   -2.150
H23   -2.889  3.500   -2.834
H24   -2.957  1.342   -1.611

Bonds of each atom but hydrogen, with their lengths:
C1: C2 1.331, H15 1.080, H16 1.083
C2: C1 1.331, C3 1.497, H17 1.084
C3: C2 1.497, C4 1.490, H18 1.092, H19 1.092
C4: C3 1.490, C5 1.354, O14 1.346
C5: C4 1.354, C6 1.423, H20 1.075
C6: C5 1.423, C7 1.468, N13 1.313
C7: C6 1.468, C8 1.391, C12 1.395
C8: C7 1.391, C9 1.390, H21 1.081
C9: C8 1.390, N10 1.335, H22 1.082
N10: C9 1.335, C11 1.338
C11: N10 1.338, C12 1.386, H23 1.082
C12: C7 1.395, C11 1.386, H24 1.079
N13: C6 1.313, O14 1.387
O14: C4 1.346, N13 1.387

Double bond: C1=C2
Aromatic bonds: C4:C5, C4:O14, C5:C6, C6:N13, C7:C8, C7:C12, C8:C9, C9:N10, N10:C11, C11:C12, N13:O14

SMILES: C=CCc1cc(-c2ccncc2)no1

atom  x (Å)   y (Å)   z (Å)
C1    -3.041  2.601   1.473
C2    -2.468  1.454   0.700
O3    -2.947  0.342   0.667
O4    -1.344  1.798   0.068
C5    -0.725  0.801   -0.773
C6    0.065   -0.235  0.001
O7    -0.726  -1.310  0.466
C8    1.136   -0.846  -0.906
O9    2.011   0.144   -1.398
C10   1.905   -1.907  -0.153
C11   3.246   -2.295  -0.571
O12   3.057   -1.390  0.533
H13   -4.083  2.398   1.696
H14   -2.491  2.695   2.408
H15   -2.933  3.530   0.922
H16   -1.492  0.314   -1.376
H17   -0.051  1.371   -1.405
H18   0.571   0.269   0.835
H19   -1.621  -0.976  0.611
H20   0.638   -1.306  -1.763
H21   2.690   0.251   -0.719
H22   1.308   -2.596  0.426
H23   3.674   -1.842  -1.455
H24   3.626   -3.267  -0.289

Bonds of each atom but hydrogen, with their lengths:
C1: C2 1.497, H13 1.085, H14 1.089, H15 1.085
C2: C1 1.497, O3 1.211, O4 1.335
O3: C2 1.211
O4: C2 1.335, C5 1.444
C5: O4 1.444, C6 1.515, H16 1.090, H17 1.086
C6: C5 1.515, O7 1.413, C8 1.531, H18 1.098
O7: C6 1.413, H19 0.966
C8: C6 1.531, O9 1.410, C10 1.511, H20 1.093
O9: C8 1.410, H21 0.966
C10: C8 1.511, C11 1.457, O12 1.437, H22 1.080
C11: C10 1.457, O12 1.440, H23 1.082, H24 1.081
O12: C10 1.437, C11 1.440

Double bond: C2=O3

SMILES: CC(=O)OC[C@@H](O)[C@@H](O)[C@H]1CO1